**Bonds broken and formed (computed, gas phase, 298.15 K, bond dissociation enthalpies in kcal/mol, ±0.6 kcal/mol)**

C=Cc1ccc2nc(C)[nH]c2c1 + BrBr → C=Cc1ccc2nc(Br)[nH]c2c1 + CBr: ΔH 2.3 kcal/mol
  broken: C-C in C=Cc1ccc2nc(C)[nH]c2c1 110.0, Br-Br in BrBr 46.0
  formed: C-Br in C=Cc1ccc2nc(Br)[nH]c2c1 83.5, C-Br in CBr 70.2

C=Cc1ccc2nc(C3CC3)[nH]c2c1 + ClCl → C=Cc1cc2[nH]c(C3CC3)nc2cc1Cl + Cl: ΔH -28.3 kcal/mol
  broken: C-H in C=Cc1ccc2nc(C3CC3)[nH]c2c1 113.2, Cl-Cl in ClCl 57.8
  formed: C-Cl in C=Cc1cc2[nH]c(C3CC3)nc2cc1Cl 96.3, H-Cl in Cl 103.0